**Computed reaction enthalpies from bond strengths (gas phase, 298.15 K, bond dissociation enthalpies in kJ/mol, machine-learned potential, ±2 kJ/mol)**

CSc1cc(C#N)ccn1 + [H][H] → CS + N#Cc1ccncc1: ΔH -21 kJ/mol
  broken: S-C in CSc1cc(C#N)ccn1 356, H-H in [H][H] 435
  formed: S-H in CS 360, C-H in N#Cc1ccncc1 452

CSc1cc(C(=O)O)ccn1 + OO → O + CSc1cc(C(=O)O)cc(O)n1: ΔH -314 kJ/mol
  broken: H-C in CSc1cc(C(=O)O)ccn1 453, O-O in OO 210
  formed: H-O in O 496, C-O in CSc1cc(C(=O)O)cc(O)n1 481